Geometry (calculated, gas phase, Å, at the energy minimum):

49
C13H26BN3O4S2
N 1.035 -2.462 2.219
H 2.998 -0.475 -0.131
H 2.608 4.044 -2.240
H -2.754 3.370 -2.741
O 2.744 -3.159 0.599
S 2.394 -2.050 1.434
H 0.400 3.671 -3.294
B -2.158 -1.574 3.168
H 0.629 0.238 1.658
H -0.752 0.768 -0.389
N 1.022 -1.141 -0.626
H -3.973 -1.984 3.755
C -1.989 -2.803 2.197
H 1.361 -1.980 -1.083
C 0.810 2.901 -2.637
C 1.804 3.557 -1.691
H -0.598 -3.758 3.734
C -0.338 2.211 -1.900
H 1.600 0.162 -2.210
C 1.514 0.524 1.083
S 2.610 2.365 -0.601
H -0.936 -1.721 0.635
H 1.308 4.315 -1.081
H -0.022 -0.542 -2.312
O 3.297 -1.528 2.407
H 1.333 2.182 -3.272
C 0.006 -3.309 1.632
O -1.119 -0.695 3.323
C -1.398 1.689 -2.873
C 1.108 1.639 0.121
C 0.135 1.111 -0.939
H -2.990 2.371 -4.173
H -0.820 2.973 -1.271
H -2.058 1.001 -2.338
H 0.712 -1.755 2.869
C -0.952 -3.853 2.711
H -2.958 -3.245 1.949
C 2.020 -0.692 0.323
H -0.913 1.103 -3.658
H -1.629 3.478 -4.092
C -2.237 2.790 -3.507
O -3.275 -1.349 3.916
C 0.713 -0.118 -1.629
H -1.318 -0.021 3.977
H 0.615 2.432 0.690
N -1.136 -2.647 0.990
H -1.261 -4.876 2.521
H 2.280 0.869 1.777
H 0.525 -4.027 1.003
SMILES: CC[C@@H]1CCS[C@@H]2C[C@@H](S(=O)(=O)N[C@H]3C[C@@H](B(O)O)N3)NC[C@H]12

38
C13H24S
C 0.155 0.696 -0.309
H -0.126 -0.325 -3.905
S 2.156 -1.296 0.044
H -3.001 0.258 1.647
C 1.146 1.166 -3.063
H -1.582 1.676 -2.139
H 3.062 -1.487 2.212
C -1.303 0.651 -2.400
C 1.594 0.291 -0.648
H 1.055 -0.551 3.533
H 1.623 -0.835 -2.485
H -2.201 0.183 -2.811
C -0.170 0.709 1.194
H -1.113 1.251 1.296
H 0.575 1.310 1.727
H -1.358 0.152 3.563
H 2.955 0.270 -2.285
H 0.881 -2.154 2.841
H 2.589 0.161 1.858
C -0.239 0.682 -3.492
C 1.877 0.176 -2.153
H 0.085 1.745 -0.621
H 1.747 1.297 -3.964
C -0.309 -0.663 1.872
H -1.795 -0.198 -0.502
H -2.972 -1.499 1.546
H -3.634 -0.705 2.973
C -0.901 -0.073 -1.116
H -0.545 -1.083 -1.340
H -0.600 1.310 -4.309
H -0.522 -1.407 1.100
C -1.468 -0.689 2.871
C 0.972 -1.096 2.585
H 2.258 1.050 -0.223
C 2.259 -0.877 1.799
C -2.845 -0.654 2.223
H 1.083 2.152 -2.595
H -1.386 -1.596 3.475
SMILES: CC[C@@H]1CCS[C@H]2CCCCC[C@H]2C1

42
C14H24N2OS
H -2.092 -1.298 1.583
H -2.100 0.174 -0.115
C 1.509 -0.466 -3.056
C -1.243 -1.415 2.227
H -2.584 -1.019 -2.887
H -1.386 2.388 -0.560
H 1.767 -1.577 3.133
H 0.631 -1.884 -0.047
H -1.711 -1.465 -0.591
C -2.785 -0.328 -2.070
C -1.754 -0.433 -0.951
H 0.370 -1.938 -1.993
H -0.524 -1.052 -3.207
C 0.877 -1.064 0.631
H 1.727 1.770 -1.241
C 0.603 0.283 -0.154
H 1.535 0.974 2.315
H -3.782 -0.552 -1.693
H 1.750 2.505 1.465
H 1.876 -1.186 -3.785
H -2.099 -1.872 4.247
C 0.013 1.373 0.792
C 1.008 1.815 1.868
C -0.349 0.019 -1.360
H 1.355 0.485 -3.570
C 1.926 0.836 -0.716
H -0.823 0.912 1.316
N -0.023 -1.787 4.102
C -1.252 -1.711 3.603
H 0.477 2.338 2.663
S 2.828 -0.247 -1.848
H 2.744 -1.353 0.216
H -0.458 0.986 -1.866
H 2.628 1.045 0.087
H -2.804 0.682 -2.483
H -0.871 3.328 0.830
N 0.768 -1.536 3.048
C -0.535 2.611 0.081
C 0.219 -0.941 -2.414
O 2.239 -1.207 1.025
H 0.225 3.110 -0.522
C 0.097 -1.303 1.899
SMILES: CC[C@@H]1CCSC[C@]1(C(C)C)[C@@H](O)c1ccn[nH]1

42
C14H24N2OS
H 3.088 -1.761 0.202
H -1.529 2.442 1.719
H -1.955 -2.452 -1.572
H -0.548 1.806 -0.504
H 1.041 0.791 1.867
H 0.879 2.438 1.310
H -0.064 -1.345 2.904
C 0.093 -1.577 0.105
H -0.219 -0.761 -2.302
C 1.130 -1.553 1.188
H 2.176 0.506 -0.364
H -3.168 -1.178 -1.696
H 2.788 2.449 -1.819
C -0.900 1.671 2.170
H -2.587 -1.104 0.479
C -0.718 -0.287 -0.262
C -2.023 -0.179 0.542
N 0.846 -1.535 2.510
H 1.262 0.544 -1.855
H -2.412 1.324 -1.929
H -2.267 -1.663 -3.122
C 1.897 2.470 -1.193
C 2.503 -1.681 1.101
O -0.848 -2.615 0.401
H -0.346 -3.373 0.710
C 1.404 1.057 -0.903
S -1.875 0.159 2.307
H 2.152 3.010 -0.283
C -1.123 -0.436 -1.780
H 1.134 3.047 -1.719
C -2.188 -1.504 -2.046
H 3.956 -1.770 2.811
H -1.922 0.628 -3.464
H -0.669 1.980 3.188
H -2.632 0.619 0.112
N 1.935 -1.594 3.291
H 0.650 -1.841 -0.800
C -1.577 0.860 -2.456
C 0.101 1.028 -0.091
C 0.367 1.474 1.354
H -0.780 1.596 -2.547
C 2.950 -1.690 2.436
SMILES: CC[C@@H]1CCSC[C@]1(C(C)C)[C@H](O)c1ccn[nH]1